Distorted molecules, computed positions (Å) and forces (eV/Å, ±0.009). Atoms in the order of the SMILES, hydrogens last

# Cc1ccc([SiH2]CC(=O)O)cc1

Energy above the relaxed shape: 11.166 eV

atom,x (Å),y (Å),z (Å),Fx (eV/Å),Fy (eV/Å),Fz (eV/Å)
C1,0.278,2.578,-2.696,3.436,3.531,-9.828
C2,0.096,1.542,-1.917,-7.311,-6.991,5.627
C3,0.577,0.267,-1.849,6.398,0.071,1.310
C4,0.327,-0.670,-0.603,6.937,-1.712,-6.415
C5,-0.783,-0.476,-0.001,-3.141,0.252,1.110
Si6,-1.325,-1.835,1.055,4.710,-0.983,2.273
C7,-0.006,-1.409,2.735,-12.596,-7.285,4.074
C8,1.283,-1.313,2.558,5.597,-14.117,-6.446
O9,2.039,-2.286,1.942,-2.737,4.145,3.275
O10,1.567,-0.195,2.581,2.272,13.020,2.014
C11,-1.536,0.708,-0.364,-1.962,-9.589,9.019
C12,-1.307,1.482,-1.235,2.883,12.736,-8.391
H13,-0.009,2.183,-3.859,-0.190,1.191,2.595
H14,-0.077,3.598,-2.646,-0.289,-0.284,0.800
H15,1.334,2.538,-3.028,0.161,0.973,0.576
H16,1.776,0.274,-2.375,-3.428,-0.723,1.440
H17,1.197,-1.641,-0.521,-3.047,2.984,0.048
H18,-2.587,-1.798,1.635,-1.761,0.036,0.514
H19,-0.764,-3.254,0.677,-0.893,1.434,0.033
H20,-0.641,-0.856,3.501,1.531,0.376,-1.262
H21,-0.249,-2.574,3.319,0.786,2.759,-1.853
H22,2.369,0.125,2.293,3.198,0.318,-1.128
H23,-2.267,0.766,0.346,-2.686,0.869,1.068
H24,-2.020,2.544,-1.237,2.132,-3.007,-0.450

# C=C(/C=C/CC(=O)O)CC(=O)O

Energy above the relaxed shape: 2.156 eV

atom,x (Å),y (Å),z (Å),Fx (eV/Å),Fy (eV/Å),Fz (eV/Å)
C1,-0.472,-2.337,1.926,2.049,-2.334,-0.610
C2,-0.051,-1.553,0.989,2.505,4.452,-2.444
C3,-0.709,-0.196,0.744,0.386,-0.425,-1.041
C4,-0.336,0.791,-0.164,-3.786,-2.456,4.086
C5,-1.253,1.964,-0.286,3.248,0.501,3.278
C6,-0.389,3.199,-0.264,2.296,1.355,1.708
O7,0.849,3.251,-0.180,-2.858,-0.229,-0.566
O8,-1.146,4.334,-0.201,-0.675,-1.781,-0.414
C9,1.291,-1.706,0.244,-4.353,-4.249,-2.344
C10,0.974,-2.099,-1.285,5.299,3.665,2.771
O11,-0.042,-2.378,-1.713,-5.121,-2.079,-1.989
O12,2.068,-1.838,-2.091,1.913,1.539,8.278
H13,-1.323,-2.118,2.395,-3.185,0.592,2.009
H14,0.033,-3.267,2.094,0.055,-0.290,0.347
H15,-1.639,-0.106,1.330,0.430,0.336,-0.427
H16,0.528,0.712,-0.693,2.186,0.000,-1.611
H17,-2.020,2.038,0.494,0.189,-0.138,-0.508
H18,-1.587,2.025,-1.213,-2.513,-0.159,-4.209
H19,-0.548,5.044,-0.082,1.049,1.217,0.097
H20,1.941,-0.955,0.261,2.312,3.421,0.178
H21,1.810,-2.586,0.512,0.608,-0.989,1.018
H22,1.862,-2.045,-2.895,-2.034,-1.952,-7.606

# O=C(C[N+](=O)[O-])NCOC(F)(F)F

Energy above the relaxed shape: 1.379 eV

atom,x (Å),y (Å),z (Å),Fx (eV/Å),Fy (eV/Å),Fz (eV/Å)
O1,0.920,0.835,1.866,-0.329,-0.003,-8.659
C2,0.877,0.836,0.414,-0.190,-0.160,6.624
C3,2.070,1.400,-0.352,-0.151,-0.135,0.800
N4,1.727,2.025,-1.660,-0.161,0.160,-0.043
O5,1.904,3.221,-1.779,0.025,-0.110,0.034
O6,1.288,1.284,-2.536,-0.025,-0.070,0.019
N7,-0.153,0.346,-0.324,0.898,0.303,1.188
C8,-1.231,-0.321,0.308,-0.298,-0.222,0.222
O9,-0.873,-1.713,0.433,0.050,0.134,-0.102
C10,-1.819,-2.486,0.984,-0.042,-0.051,0.121
F11,-1.365,-3.722,1.044,-0.002,0.054,-0.021
F12,-2.149,-2.092,2.217,0.022,0.003,-0.065
F13,-2.953,-2.487,0.269,0.009,0.010,-0.017
H14,2.542,2.158,0.258,0.026,-0.011,0.005
H15,2.759,0.587,-0.573,0.001,-0.005,0.008
H16,-0.032,0.269,-1.322,0.094,0.058,-0.084
H17,-2.126,-0.241,-0.302,0.013,0.017,-0.026
H18,-1.382,0.100,1.298,0.060,0.030,-0.005

# C=CC[C@@H]1CC(=O)NC1=O

Energy above the relaxed shape: 0.498 eV

atom,x (Å),y (Å),z (Å),Fx (eV/Å),Fy (eV/Å),Fz (eV/Å)
C1,-0.392,-0.045,2.688,0.176,-0.249,-0.497
C2,-0.189,0.731,1.606,-1.734,-0.539,0.060
C3,-1.221,0.818,0.450,2.546,1.293,0.742
C4,-0.584,0.284,-0.818,-1.992,-2.314,-1.459
C5,-0.183,-1.264,-0.851,-1.208,2.554,1.869
C6,1.170,-1.289,-1.355,2.575,0.759,-0.718
O7,1.862,-2.252,-1.535,0.190,-0.480,-0.194
N8,1.632,0.041,-1.568,-4.197,-1.524,1.394
C9,0.636,0.974,-1.246,2.291,0.833,-0.548
O10,0.831,2.164,-1.311,-0.349,0.197,0.106
H11,-1.276,-0.712,2.774,0.686,0.667,-0.010
H12,0.382,-0.111,3.455,-0.411,0.013,-0.115
H13,0.686,1.353,1.530,0.202,0.091,-0.053
H14,-1.427,1.895,0.264,-0.178,-0.687,0.185
H15,-2.096,0.277,0.697,-0.900,-0.411,0.187
H16,-1.340,0.403,-1.640,0.688,0.170,0.522
H17,-0.201,-1.625,0.169,0.215,-0.268,0.254
H18,-0.834,-1.870,-1.405,-0.852,-0.707,-0.920
H19,2.510,0.265,-1.884,2.251,0.601,-0.804

# C/N=C(\Cc1ccc(C)cc1)N(C)C

Energy above the relaxed shape: 0.358 eV

atom,x (Å),y (Å),z (Å),Fx (eV/Å),Fy (eV/Å),Fz (eV/Å)
C1,-2.447,1.023,2.014,-0.005,-0.029,-0.005
N2,-1.823,1.884,1.025,0.037,0.034,-0.024
C3,-0.571,1.747,0.791,-0.193,-0.049,0.010
C4,0.319,0.702,1.426,-5.389,-2.307,-0.964
C5,0.457,-0.564,0.609,-0.142,-0.061,-0.052
C6,1.597,-1.356,0.740,0.042,0.051,0.047
C7,1.737,-2.533,0.017,0.004,-0.022,-0.027
C8,0.742,-2.958,-0.862,0.004,-0.011,0.000
C9,0.881,-4.247,-1.622,-0.023,0.012,-0.005
C10,-0.393,-2.162,-0.996,0.022,-0.007,0.001
C11,-0.536,-0.982,-0.274,-0.004,-0.008,0.005
N12,0.052,2.642,-0.062,0.017,0.010,0.001
C13,1.134,2.181,-0.913,-0.016,-0.007,-0.006
C14,-0.813,3.610,-0.710,0.010,-0.012,0.004
H15,-2.148,1.295,3.030,0.002,0.004,0.004
H16,-2.223,-0.039,1.869,-0.002,0.016,0.002
H17,-3.525,1.147,1.947,0.003,0.000,0.000
H18,1.188,1.076,1.587,5.711,2.434,0.998
H19,-0.095,0.455,2.404,-0.091,-0.037,-0.027
H20,2.389,-1.042,1.410,-0.010,-0.014,0.000
H21,2.636,-3.127,0.132,-0.011,0.010,0.002
H22,1.924,-4.455,-1.853,0.006,-0.004,0.001
H23,0.325,-4.211,-2.558,0.007,-0.003,0.011
H24,0.496,-5.085,-1.040,0.004,0.004,-0.003
H25,-1.176,-2.465,-1.680,-0.011,0.001,-0.010
H26,-1.424,-0.375,-0.407,0.010,0.000,0.001
H27,1.813,1.530,-0.372,0.012,-0.006,0.016
H28,1.697,3.046,-1.261,0.002,0.001,0.001
H29,0.764,1.633,-1.787,0.006,0.003,0.010
H30,-1.442,4.091,0.030,-0.005,-0.001,0.002
H31,-0.185,4.350,-1.204,0.000,-0.002,0.003
H32,-1.467,3.140,-1.452,0.000,-0.001,0.004

# CC/C=C(\C)O

Energy above the relaxed shape: 0.208 eV

atom,x (Å),y (Å),z (Å),Fx (eV/Å),Fy (eV/Å),Fz (eV/Å)
C1,0.651,-1.989,0.994,-1.771,1.514,-2.387
C2,0.610,-0.456,1.038,1.140,0.327,-0.767
C3,0.701,0.182,-0.342,-0.028,-0.019,0.210
C4,-0.209,0.954,-0.951,-1.203,-0.208,1.419
C5,-1.549,1.343,-0.374,-0.482,0.463,-0.826
O6,-0.074,1.499,-2.181,1.251,-0.285,-0.696
H7,0.604,-2.385,1.950,0.175,-0.968,1.702
H8,1.493,-2.296,0.413,0.753,-0.424,-0.013
H9,-0.241,-2.310,0.409,0.503,-0.054,0.515
H10,-0.258,-0.075,1.530,-0.571,-0.006,0.444
H11,1.482,-0.118,1.621,-0.253,0.037,-0.093
H12,1.620,0.032,-0.890,0.303,-0.219,-0.074
H13,-1.751,0.906,0.599,0.087,0.015,-0.058
H14,-2.364,1.045,-1.079,0.658,0.088,0.527
H15,-1.628,2.450,-0.305,0.172,-0.652,0.056
H16,0.795,1.198,-2.515,-0.736,0.392,0.043

# NC(=O)C(=O)[C@@H]1CO1

Energy above the relaxed shape: 3.056 eV

atom,x (Å),y (Å),z (Å),Fx (eV/Å),Fy (eV/Å),Fz (eV/Å)
N1,-1.500,-0.626,-1.933,-1.299,2.220,-8.379
C2,-0.952,-0.842,-0.847,-2.463,-1.634,9.805
O3,-1.617,-1.355,0.149,1.507,-0.185,-2.129
C4,0.154,-0.045,-0.303,1.755,2.492,-7.432
O5,0.637,0.776,-1.270,-1.468,-2.920,5.413
C6,0.640,-0.350,1.020,2.508,5.087,0.200
C7,1.142,0.984,1.778,0.287,-0.494,-9.358
O8,2.040,0.053,0.972,-1.208,0.263,3.258
H9,-2.406,-1.032,-2.273,1.645,0.572,1.046
H10,-0.960,0.063,-2.560,-1.236,-1.612,1.133
H11,0.277,-1.122,1.631,-0.146,-1.094,0.281
H12,1.030,1.050,2.755,0.385,-0.368,4.549
H13,1.092,1.985,1.139,-0.268,-2.328,1.614

# C=C[C@@H](C)O/C=C/S(C)(=O)=O

Energy above the relaxed shape: 10.464 eV

atom,x (Å),y (Å),z (Å),Fx (eV/Å),Fy (eV/Å),Fz (eV/Å)
C1,-2.137,-1.718,-0.092,5.993,-0.164,-3.386
C2,-0.587,-1.933,-0.264,-14.621,6.775,18.703
C3,0.153,-1.536,0.893,-0.732,-5.421,0.513
C4,0.628,-2.879,1.361,-9.432,7.793,17.494
O5,1.348,-1.061,0.624,1.905,7.534,-2.660
C6,1.170,0.313,0.125,17.997,-10.575,0.997
C7,0.419,1.192,0.072,-16.758,5.593,0.321
S8,0.532,2.775,-0.296,-1.261,5.671,3.249
C9,-0.275,3.015,-1.826,-2.480,5.603,2.754
O10,1.923,3.046,-0.407,0.843,0.320,-0.824
O11,-0.223,3.565,0.729,1.342,-2.065,-2.256
H12,-2.605,-1.739,-1.111,-0.139,-0.406,1.390
H13,-2.520,-1.027,0.643,-0.043,-0.479,0.386
H14,-0.389,-2.098,-1.046,5.888,-4.661,-18.864
H15,-0.448,-1.096,1.639,-0.451,1.170,0.808
H16,-0.154,-3.371,2.013,0.413,-0.271,-1.757
H17,1.062,-3.302,0.784,8.733,-9.658,-12.713
H18,1.313,-2.705,2.239,0.034,0.223,-0.923
H19,2.343,0.771,-0.083,-2.921,-1.742,0.431
H20,-0.775,0.898,0.223,2.699,0.943,-0.118
H21,-0.249,4.193,-2.029,0.605,-2.634,0.364
H22,0.269,2.458,-2.404,2.683,-2.807,-4.235
H23,-1.334,2.840,-1.833,-0.298,-0.738,0.328